Computed geometry and vibrations (isolated molecules, Å, at the energy minimum):

C[C@]1(CN)CC[C@@H](C(N)=O)O1, C7H14N2O2:

25
C[C@]1(CN)CC[C@@H](C(N)=O)O1
O -3.3053 -0.4543 1.5459
N -1.4911 0.4737 2.5535
H -0.1172 1.7513 -2.1803
C -1.0539 -1.2552 -0.3712
N 2.0282 -0.8810 1.0207
H 1.2776 -0.7197 1.6799
H -0.3249 -0.6592 -2.3148
H -2.1333 0.6132 -0.5487
C 0.6934 0.3949 -0.7203
C 0.8511 1.4984 -1.7500
H 1.2700 2.3934 -1.2919
H 1.5117 1.1766 -2.5558
H 2.7793 -0.0915 -0.7469
C -2.1914 0.0294 1.4834
H -1.8809 -1.7748 -0.8467
C 0.0764 -0.8808 -1.3257
O -0.2460 0.8325 0.2884
C -1.4627 0.1138 0.1579
H -1.9645 0.5224 3.4371
H -0.6882 -1.8656 0.4544
H -0.6561 1.0071 2.3939
H 2.3177 1.0927 0.4625
C 2.0196 0.1506 -0.0015
H 0.8154 -1.6728 -1.4402
H 1.8753 -1.7950 0.6164

Frequencies (harmonic, cm-1): 38, 58, 129, 167, 178, 225, 245, 276, 300, 343, 370, 381, 402, 453, 525, 549, 583, 630, 643, 727, 773, 850, 862, 870, 907, 931, 959, 994, 1018, 1040, 1093, 1108, 1117, 1132, 1163, 1187, 1227, 1261, 1283, 1322, 1333, 1344, 1363, 1396, 1400, 1411, 1415, 1482, 1493, 1496, 1502, 1511, 1604, 1667, 1772, 3024, 3035, 3041, 3058, 3069, 3088, 3105, 3116, 3123, 3141, 3503, 3590, 3594, 3734
Zero-point energy: 5.934 eV
Entropy at 298.15 K (vibrations below 60 cm^-1 counted as 60): 436.7 J/(mol K)
Rotational constants (GHz): 1.799, 0.779, 0.712

C[C@@]1(CN)CC[C@H](S[C@H]2CC[C@](Cl)(CO)O2)CC1, C13H24ClNO2S:

42
C[C@@]1(CN)CC[C@H](S[C@H]2CC[C@](Cl)(CO)O2)CC1
H 0.5176 4.6249 -0.7203
N 3.7068 3.8440 -0.0704
C 0.3632 1.2495 1.6290
H 3.9467 3.3673 0.7881
H -1.2175 -1.4881 -1.3053
C -0.1298 -3.3752 -1.0904
Cl -0.7142 -4.3753 1.9208
H -4.0494 -2.8857 -0.1415
C -1.2156 -4.3932 -0.7622
C -1.7746 -3.8439 0.5368
C 1.3985 2.7199 -0.1900
C 1.6403 1.8615 1.0589
C -3.1909 -4.2509 0.9023
C 0.6520 4.0038 0.1675
H 0.3579 2.5358 -2.0722
H -3.2452 -5.3344 0.9708
S 0.5662 -1.0741 0.2199
H 3.3307 4.7466 0.1841
H -1.1669 0.6904 -1.4239
H 0.0823 -3.2933 -2.1531
H -0.3018 2.0410 1.9831
H -0.8510 -5.4106 -0.6603
H -1.3797 2.0665 -0.3674
H 3.2325 2.1398 -1.1401
O -1.7424 -2.4601 0.3996
C -0.7145 -2.0740 -0.5366
H -2.0196 -4.3650 -1.4984
H 2.1246 2.4621 1.8325
C 0.6029 1.9019 -1.2159
H -0.3345 3.8065 0.5840
H 2.3373 1.0569 0.8002
H 0.7935 -3.6225 -0.5672
H -1.3343 0.0794 1.0210
H 0.5985 0.6222 2.4894
H 1.2422 1.0967 -1.5885
H 1.2039 4.5835 0.9088
H 2.5446 3.6248 -1.7675
H -3.4321 -3.8238 1.8774
O -4.1035 -3.8435 -0.0922
C 2.7456 3.0726 -0.8455
C -0.6717 1.2829 -0.6523
C -0.3985 0.4329 0.5869

Frequencies (harmonic, cm-1): 17, 27, 34, 65, 74, 114, 138, 149, 163, 191, 203, 211, 236, 241, 285, 321, 327, 335, 347, 358, 372, 379, 393, 411, 414, 420, 448, 476, 548, 595, 596, 660, 694, 710, 741, 792, 795, 840, 857, 868, 872, 902, 907, 909, 939, 959, 962, 999, 1001, 1005, 1018, 1028, 1052, 1080, 1092, 1097, 1102, 1130, 1144, 1168, 1174, 1176, 1190, 1199, 1205, 1259, 1262, 1269, 1277, 1291, 1308, 1334, 1346, 1347, 1357, 1361, 1365, 1378, 1383, 1385, 1390, 1394, 1410, 1419, 1425, 1480, 1482, 1488, 1489, 1491, 1502, 1503, 1504, 1509, 1518, 1664, 3009, 3019, 3024, 3024, 3029, 3034, 3052, 3061, 3062, 3067, 3068, 3069, 3072, 3073, 3074, 3086, 3097, 3115, 3134, 3135, 3150, 3512, 3600, 3825
Zero-point energy: 9.989 eV
Entropy at 298.15 K (vibrations below 60 cm^-1 counted as 60): 591.3 J/(mol K)
Rotational constants (GHz): 0.856, 0.142, 0.138

C[C@@]1(CN)CC[C@@H](S[C@H]2CC[C@@](Cl)(CO)O2)CC1, C13H24ClNO2S:

42
C[C@@]1(CN)CC[C@@H](S[C@H]2CC[C@@](Cl)(CO)O2)CC1
H -0.6549 -5.4785 -0.8352
H -1.5612 4.1966 1.0477
H -0.1230 3.1229 2.7907
O -0.3083 -2.4945 -0.9933
C 0.1553 -2.5916 0.3658
C 0.1470 -4.7744 -0.6255
H -0.2664 0.6756 3.2212
C 0.7060 1.9662 -0.3474
C -1.2266 3.4322 0.3434
H 2.1337 3.9242 0.9063
C 1.1250 4.2440 0.6330
H 1.0972 -5.2961 -0.6729
C 0.1001 -3.6411 -1.6617
C 0.0034 0.6152 -0.2247
C -0.4068 1.0646 2.2116
N 1.2257 4.9983 -0.6082
C -0.0645 -4.0584 0.7146
C -0.8409 -3.8487 -2.8334
H 1.3494 2.2867 2.3284
H 1.5497 4.4106 -1.3641
H 0.6147 -4.3899 1.4954
C 0.1364 0.0692 1.1912
S -0.7475 -1.4973 1.4434
H 0.4235 -0.0903 -0.9414
H -1.2980 3.8430 -0.6644
H 0.7944 4.9342 1.4136
H -1.0874 -4.1916 1.0665
C 0.2926 2.4138 2.0700
Cl 1.7646 -3.3744 -2.3679
H -0.7697 -2.9816 -3.4930
O -2.1562 -4.0550 -2.3712
H -1.0583 0.7064 -0.4657
H 1.7807 1.8196 -0.1899
H 1.2153 -2.3229 0.3847
C 0.2067 3.0090 0.6592
H -2.4008 -3.2737 -1.8668
H 0.3263 5.3681 -0.8827
H -1.9260 2.5999 0.4008
H -1.4837 1.1755 2.0613
H 1.1919 -0.1206 1.4114
H 0.5847 2.3423 -1.3661
H -0.5444 -4.7376 -3.3846

Frequencies (harmonic, cm-1): 16, 27, 36, 47, 63, 107, 117, 141, 172, 193, 202, 211, 230, 244, 262, 295, 303, 318, 328, 342, 360, 392, 401, 408, 427, 439, 465, 474, 489, 571, 584, 636, 714, 728, 780, 797, 820, 848, 858, 863, 883, 890, 911, 921, 934, 975, 979, 1004, 1010, 1016, 1018, 1037, 1047, 1078, 1083, 1100, 1112, 1126, 1142, 1163, 1181, 1193, 1198, 1211, 1225, 1254, 1262, 1271, 1284, 1297, 1303, 1327, 1334, 1336, 1349, 1363, 1364, 1378, 1380, 1383, 1388, 1394, 1411, 1418, 1427, 1482, 1483, 1484, 1491, 1492, 1502, 1505, 1506, 1512, 1520, 1665, 3002, 3008, 3016, 3022, 3029, 3034, 3035, 3044, 3051, 3058, 3062, 3067, 3069, 3084, 3093, 3098, 3100, 3118, 3132, 3134, 3155, 3512, 3601, 3810
Zero-point energy: 9.983 eV
Entropy at 298.15 K (vibrations below 60 cm^-1 counted as 60): 598.6 J/(mol K)
Rotational constants (GHz): 0.627, 0.154, 0.141

C[C@]1(CN)CC[C@]1(Cl)NN, C6H14ClN3:

24
C[C@]1(CN)CC[C@]1(Cl)NN
H 1.0086 -0.6392 2.2761
H 0.6318 -0.1140 -2.1889
C 0.6889 -0.8335 -1.3748
C -0.3109 -0.5175 -0.2708
N 1.9253 1.6717 0.6406
C -0.1820 -1.5054 0.8759
H 1.7071 -0.8376 -0.9909
H -1.1562 1.5095 -1.8942
H 1.3235 -2.2148 2.0654
H -1.0410 -1.3974 1.5424
H 1.5786 1.7044 1.5974
H -2.5078 -0.5988 -0.1201
C -0.3187 1.0186 0.0345
H -1.9383 -0.8457 -1.7877
C -1.7398 -0.3383 -0.8463
N 0.8238 1.7849 -0.2454
H 2.3159 0.7462 0.5102
H -0.2278 -2.5081 0.4457
Cl -0.9320 1.3135 1.7781
N 1.0978 -1.3619 1.5728
H 0.4706 -1.8258 -1.7725
H 0.5983 2.7629 -0.3581
H -2.3066 1.8388 -0.5735
C -1.5090 1.1874 -0.9160

Frequencies (harmonic, cm-1): 95, 123, 147, 203, 221, 243, 248, 263, 299, 319, 335, 352, 386, 401, 476, 513, 568, 660, 714, 739, 816, 868, 918, 937, 946, 969, 1000, 1004, 1080, 1091, 1104, 1137, 1183, 1198, 1212, 1244, 1252, 1281, 1302, 1323, 1351, 1367, 1406, 1424, 1475, 1486, 1497, 1505, 1510, 1512, 1656, 1693, 3024, 3040, 3070, 3071, 3081, 3116, 3129, 3137, 3153, 3422, 3502, 3543, 3559, 3589
Zero-point energy: 5.733 eV
Entropy at 298.15 K (vibrations below 60 cm^-1 counted as 60): 423.1 J/(mol K)
Rotational constants (GHz): 1.223, 1.129, 1.024